Calculated conformers of O=C(O)[C@@H]1CC[C@H](S)CC1 (isolated molecules, atoms numbered as in the SMILES, hydrogens last, ±0.4 kJ/mol)

conformer: shape | energy above the lowest (kJ/mol)
1: O1-C2-O3-H11 -1°; O1-C2-C4-C5 -6°; C6-C7-S8-H18 -60°; C2 on C4 axial; S8 on C7 equatorial | 0.0
2: O1-C2-O3-H11 0°; O1-C2-C4-C5 -7°; C6-C7-S8-H18 -180°; C2 on C4 axial; S8 on C7 equatorial | 1.6
3: O1-C2-O3-H11 0°; O1-C2-C4-C5 11°; C6-C7-S8-H18 176°; C2 on C4 equatorial; S8 on C7 axial | 3.6
4: O1-C2-O3-H11 0°; O1-C2-C4-C5 -119°; C6-C7-S8-H18 -63°; C2 on C4 equatorial; S8 on C7 axial | 5.5